## Conformers (calculated, gas phase, atoms numbered as in the SMILES, hydrogens last, from a machine-learned potential, ±0.4 kJ/mol)

### CCCc1nnoc1C(=O)C[C@H]1O[C@@H](O)CC[C@H]1SC

| conformer | shape | relative energy (kJ/mol) |
| --- | --- | --- |
| 1 | C1-C2-C3-C4 -66°; C2-C3-C4-N5 -78°; O7-C8-C9-O10 -179°; C8-C9-C11-C12 -105°; C9-C11-C12-O13 71°; C11 on C12 axial; O15 on C14 axial; S19 on C18 equatorial | 0.00 |
| 2 | C1-C2-C3-C4 59°; C2-C3-C4-N5 -105°; O7-C8-C9-O10 -174°; C8-C9-C11-C12 146°; C9-C11-C12-O13 -169°; C11 on C12 equatorial; O15 on C14 equatorial; S19 on C18 axial | 0.43 |
| 3 | C1-C2-C3-C4 -180°; C2-C3-C4-N5 97°; O7-C8-C9-O10 -178°; C8-C9-C11-C12 -159°; C9-C11-C12-O13 74°; C11 on C12 equatorial; O15 on C14 equatorial; S19 on C18 axial | 4.54 |
| 4 | C1-C2-C3-C4 179°; C2-C3-C4-N5 -92°; O7-C8-C9-O10 174°; C8-C9-C11-C12 -109°; C9-C11-C12-O13 62°; C11 on C12 equatorial; O15 on C14 equatorial; S19 on C18 axial | 4.71 |
| 5 | C1-C2-C3-C4 179°; C2-C3-C4-N5 -94°; O7-C8-C9-O10 175°; C8-C9-C11-C12 -161°; C9-C11-C12-O13 68°; C11 on C12 equatorial; O15 on C14 equatorial; S19 on C18 axial | 5.43 |

### CCCc1nnoc1C(=O)C[C@H]1O[C@@H](O)CC[C@@H]1SC

| conformer | shape | relative energy (kJ/mol) |
| --- | --- | --- |
| 1 | C1-C2-C3-C4 -62°; C2-C3-C4-N5 -68°; O7-C8-C9-O10 -164°; C8-C9-C11-C12 61°; C9-C11-C12-O13 48°; C11 on C12 equatorial; O15 on C14 equatorial; S19 on C18 equatorial | 0.00 |
| 2 | C1-C2-C3-C4 62°; C2-C3-C4-N5 -99°; O7-C8-C9-O10 177°; C8-C9-C11-C12 -163°; C9-C11-C12-O13 70°; C11 on C12 equatorial; O15 on C14 equatorial; S19 on C18 equatorial | 3.20 |
| 3 | C1-C2-C3-C4 -61°; C2-C3-C4-N5 103°; O7-C8-C9-O10 170°; C8-C9-C11-C12 -99°; C9-C11-C12-O13 52°; C11 on C12 equatorial; O15 on C14 equatorial; S19 on C18 equatorial | 3.97 |
| 4 | C1-C2-C3-C4 -180°; C2-C3-C4-N5 -97°; O7-C8-C9-O10 179°; C8-C9-C11-C12 78°; C9-C11-C12-O13 34°; hydrogen bond O15-H···O10 2.16 Å | 6.78 |
| 5 | C1-C2-C3-C4 -63°; C2-C3-C4-N5 -70°; O7-C8-C9-O10 151°; C8-C9-C11-C12 -70°; C9-C11-C12-O13 -29°; C11 on C12 equatorial; O15 on C14 equatorial; S19 on C18 equatorial | 11.90 |

### CC(=O)N[C@H]1CC[C@H](C2CC2)C1

| conformer | shape | relative energy (kJ/mol) |
| --- | --- | --- |
| 1 | C1-C2-N4-C5 178°; C2-N4-C5-C6 -65°; C7-C8-C9-C10 85° | 0.00 |
| 2 | C1-C2-N4-C5 -179°; C2-N4-C5-C6 169°; C7-C8-C9-C10 157° | 0.01 |
| 3 | C1-C2-N4-C5 -179°; C2-N4-C5-C6 169°; C7-C8-C9-C10 155° | 0.41 |
| 4 | C1-C2-N4-C5 175°; C2-N4-C5-C6 161°; C7-C8-C9-C10 84° | 1.04 |
| 5 | C1-C2-N4-C5 179°; C2-N4-C5-C6 76°; C7-C8-C9-C10 88° | 1.13 |